**Conformers (computed, isolated molecules, atoms numbered as in the SMILES, hydrogens last, machine-learned potential, ±0.1 kcal/mol)**

**CS[C@H]1c2ncnnc2[C@H](CC(=O)c2c[nH]nn2)[C@@H]2CCS[C@@H]21**

conformer: shape | relative energy (kcal/mol)
- 1: C1-S2-C3-C4 64°; C9-C10-C11-C12 69°; C10-C11-C12-O13 25°; C11-C12-C14-C15 178° | 0.00
- 2: C1-S2-C3-C4 68°; C9-C10-C11-C12 171°; C10-C11-C12-O13 -62°; C11-C12-C14-C15 177° | 0.82
- 3: C1-S2-C3-C4 160°; C9-C10-C11-C12 69°; C10-C11-C12-O13 28°; C11-C12-C14-C15 177° | 1.91
- 4: C1-S2-C3-C4 161°; C9-C10-C11-C12 -176°; C10-C11-C12-O13 108°; C11-C12-C14-C15 179° | 2.52
- 5: C1-S2-C3-C4 164°; C9-C10-C11-C12 171°; C10-C11-C12-O13 -17°; C11-C12-C14-C15 175° | 2.74

**[SiH3][C@H](Cl)CCc1ccncc1**

- 1: Si1-C2-C4-C5 -178°; C2-C4-C5-C6 59°; C4-C5-C6-C7 -101° | 0.00
- 2: Si1-C2-C4-C5 -178°; C2-C4-C5-C6 178°; C4-C5-C6-C7 -91° | 1.00
- 3: Si1-C2-C4-C5 -66°; C2-C4-C5-C6 -59°; C4-C5-C6-C7 -62° | 1.45
- 4: Si1-C2-C4-C5 57°; C2-C4-C5-C6 178°; C4-C5-C6-C7 -80° | 1.57
- 5: Si1-C2-C4-C5 74°; C2-C4-C5-C6 -58°; C4-C5-C6-C7 -59° | 1.91